**Calculated geometry (isolated molecules, Å, at the energy minimum)**

C=C[C@H](Br)C[C@H](C)C=C, C8H13Br:

Rotational constants (GHz): 1.293, 0.718, 0.611

22
C8H13Br
C -2.312 -2.428 1.153
C -1.888 -1.852 0.030
C -1.240 -0.515 -0.002
Br -2.432 0.711 -0.991
C 0.127 -0.530 -0.662
C 0.881 0.801 -0.617
C 2.197 0.676 -1.380
C 1.129 1.221 0.801
C 0.587 2.291 1.380
H -2.756 -3.412 1.147
H -2.227 -1.924 2.107
H -1.986 -2.362 -0.922
H -1.191 -0.082 0.994
H 0.720 -1.292 -0.144
H 0.020 -0.858 -1.699
H 0.261 1.561 -1.097
H 2.018 0.382 -2.414
H 2.738 1.621 -1.379
H 2.837 -0.079 -0.921
H 1.801 0.586 1.374
H 0.804 2.548 2.407
H -0.089 2.938 0.835

C=C[C@H](C)C[C@@H](C#N)C=C, C9H13N:

Rotational constants (GHz): 1.921, 0.773, 0.694

23
C9H13N
C 1.945 1.598 -1.051
C 1.373 0.421 -1.299
C 1.018 -0.598 -0.258
C 1.784 -1.898 -0.499
C -0.485 -0.885 -0.264
C -1.362 0.359 -0.025
C -2.772 -0.014 -0.159
N -3.879 -0.335 -0.251
C -1.090 1.013 1.305
C -1.945 1.077 2.323
H 2.197 1.898 -0.042
H 2.184 2.288 -1.848
H 1.138 0.150 -2.325
H 1.303 -0.205 0.721
H 1.543 -2.306 -1.482
H 1.521 -2.645 0.249
H 2.858 -1.728 -0.457
H -0.759 -1.321 -1.228
H -0.718 -1.626 0.503
H -1.144 1.085 -0.814
H -0.105 1.453 1.399
H -1.664 1.558 3.248
H -2.941 0.660 2.255

C=C[C@H](C)C[C@@H](C=C)C(=O)OC, C10H16O2:

Rotational constants (GHz): 0.983, 0.680, 0.554

28
C10H16O2
C -0.937 2.118 1.607
C 0.251 1.520 1.675
C 0.474 0.039 1.610
C 1.234 -0.440 2.845
C 1.240 -0.345 0.341
C 0.465 -0.068 -0.949
C 1.292 -0.403 -2.158
C 1.633 0.483 -3.092
C -0.783 -0.926 -0.976
O -0.798 -2.116 -0.785
O -1.882 -0.208 -1.251
C -3.088 -0.977 -1.320
H -1.846 1.541 1.491
H -1.033 3.193 1.660
H 1.147 2.127 1.783
H -0.503 -0.455 1.589
H 0.693 -0.192 3.757
H 1.382 -1.519 2.812
H 2.215 0.034 2.895
H 1.486 -1.408 0.376
H 2.182 0.209 0.303
H 0.162 0.978 -0.992
H 1.620 -1.434 -2.234
H 1.308 1.513 -3.033
H 2.244 0.199 -3.936
H -3.011 -1.730 -2.100
H -3.276 -1.469 -0.369
H -3.873 -0.266 -1.548